**Reaction energies, computed (gas phase, 298.15 K, ±0.02 to 0.06 eV)**

reaction: type; reaction enthalpy (eV); Gibbs energy of reaction (eV)
- O=[N+]([O-])c1ccc(CSc2ccccc2)c(C(NC2CCCC2)C(F)F)n1 + water (O) → FC(F)C(NC1CCCC1)c1ncccc1CSc1ccccc1 + nitric acid (O[N+](=O)[O-]): reverse of the nitration of the aromatic ring with nitric acid; 1.189; 1.134
- FC(F)C(NC1CCCC1)c1nc(Cl)ccc1CSc1ccccc1 + hydrogen chloride (Cl) → FC(F)C(NC1CCCC1)c1ncccc1CSc1ccccc1 + chlorine (ClCl): reverse of the chlorination of the aromatic ring; 1.296; 1.296
- FC(F)C(NC1CCCC1)c1ncccc1CSc1ccc(Cl)cc1 + hydrogen chloride (Cl) → FC(F)C(NC1CCCC1)c1ncccc1CSc1ccccc1 + chlorine (ClCl): reverse of the chlorination of the aromatic ring; 1.291; 1.252
- Cc1ncccc1CSc1ccccc1 + FC(F)CNC1CCCC1 → FC(F)C(NC1CCCC1)c1ncccc1CSc1ccccc1 + methane (C): reverse of the exchange of groups with methane; -0.207; -0.001
- COCC(=O)NCC(N)Cl + hydrogen chloride (Cl) → COCC(=O)NCCN + chlorine (ClCl): reverse of the chlorination of a saturated carbon; 1.555; 1.520
- CC(=O)NCCN + dimethyl ether (COC) → COCC(=O)NCCN + methane (C): reverse of the exchange of groups with methane; -0.207; -0.120
- COCC(=O)O + NCCN → COCC(=O)NCCN + water (O): reverse of the hydrolysis of the C(=O)-N bond; -0.427; -0.376
- CCNC(=O)COC + methylamine (CN) → COCC(=O)NCCN + methane (C): reverse of the exchange of groups with methane; -0.227; -0.131
- C#CC1CCCC1(O)CC#N → C#CC1CCC=C1CC#N + water (O): reverse of the addition of water to the C=C bond; 0.536; 0.032
- C#CC1CCC=C1CC(N)=O → C#CC1CCC=C1CC#N + water (O): reverse of the addition of water to the C≡N bond; 0.781; 0.273
- C#CC1CCC=C1C + acetonitrile (CC#N) → C#CC1CCC=C1CC#N + methane (C): reverse of the exchange of groups with methane; -0.051; 0.002
- C#CC1CCC=C1CC + hydrogen cyanide (C#N) → C#CC1CCC=C1CC#N + methane (C): reverse of the exchange of groups with methane; -0.406; -0.395
- NC1CC(F)(Cl)CO1 + hydrogen chloride (Cl) → NC1CC(F)CO1 + chlorine (ClCl): reverse of the chlorination of a saturated carbon; 1.312; 1.281
- NC1OCC(F)C1Cl + hydrogen chloride (Cl) → NC1CC(F)CO1 + chlorine (ClCl): reverse of the chlorination of a saturated carbon; 1.228; 1.193
- ethane (CC) + CC(=O)Nc1cccc(C(C)C)c1 → CCC(=O)Nc1cccc(C(C)C)c1 + methane (C): reverse of the exchange of groups with methane; -0.121; -0.066
- CCC(=O)Nc1cccc(C(C)(C)Cl)c1 + hydrogen chloride (Cl) → CCC(=O)Nc1cccc(C(C)C)c1 + chlorine (ClCl): reverse of the chlorination of a saturated carbon; 1.349; 1.292
- CC(C)c1cccc(NC=O)c1 + propane (CCC) → CCC(=O)Nc1cccc(C(C)C)c1 + methane (C): reverse of the exchange of groups with methane; -0.376; -0.318
- CCC(=O)Nc1cc(Cl)cc(C(C)C)c1 + hydrogen chloride (Cl) → CCC(=O)Nc1cccc(C(C)C)c1 + chlorine (ClCl): reverse of the chlorination of the aromatic ring; 1.277; 1.255
- C1=COC(C2CC2)CC1 + water (O) → OC1CCCC(C2CC2)O1: reverse of the loss of water; -0.606; -0.099
- OC1CCC(Cl)C(C2CC2)O1 + hydrogen chloride (Cl) → OC1CCCC(C2CC2)O1 + chlorine (ClCl): reverse of the chlorination of a saturated carbon; 1.335; 1.304
- CC(C)C1CCCC(O)O1 → OC1CCCC(C2CC2)O1 + hydrogen ([H][H]): reverse of the opening of the three-membered ring with hydrogen; 1.600; 1.253
- CCCC1CCCC(O)O1 → OC1CCCC(C2CC2)O1 + hydrogen ([H][H]): reverse of the opening of the three-membered ring with hydrogen; 1.549; 1.220
- CC(=O)OC(=O)C(=O)O + water (O) → CC(=O)OC(=O)C=O + hydrogen peroxide (OO): reverse of the oxidation of the C(=O)-H group with hydrogen peroxide; 3.729; 3.651
- CC(=O)OC=O + acetaldehyde (CC=O) → CC(=O)OC(=O)C=O + methane (C): reverse of the exchange of groups with methane; 0.073; 0.180
- O=CC(=O)OC(=O)CCl + hydrogen chloride (Cl) → CC(=O)OC(=O)C=O + chlorine (ClCl): reverse of the chlorination of a saturated carbon; 0.941; 0.908
- CC(=O)OC(=O)CO → CC(=O)OC(=O)C=O + hydrogen ([H][H]): reverse of the hydrogenation of the C=O bond; 1.065; 0.700
- CS(=O)(=O)c1c(F)ccnc1[N+](=O)[O-] + water (O) → CS(=O)(=O)c1cnccc1F + nitric acid (O[N+](=O)[O-]): reverse of the nitration of the aromatic ring with nitric acid; 0.864; 0.797
- CS(=O)(=O)c1cnc([N+](=O)[O-])cc1F + water (O) → CS(=O)(=O)c1cnccc1F + nitric acid (O[N+](=O)[O-]): reverse of the nitration of the aromatic ring with nitric acid; 1.098; 1.040
- O=S(=O)(CCl)c1cnccc1F + hydrogen chloride (Cl) → CS(=O)(=O)c1cnccc1F + chlorine (ClCl): reverse of the chlorination of a saturated carbon; 0.988; 0.959
- CS(=O)(=O)c1cncc(Cl)c1F + hydrogen chloride (Cl) → CS(=O)(=O)c1cnccc1F + chlorine (ClCl): reverse of the chlorination of the aromatic ring; 1.086; 1.065
- C=CCCC(Br)C=[N+]=[N-] → C=CCC=CC=[N+]=[N-] + hydrogen bromide (Br): reverse of the addition of hydrogen bromide to the C=C bond; 0.606; 0.125
- C=CCC=CC + diazomethane (C=[N+]=[N-]) → C=CCC=CC=[N+]=[N-] + methane (C): reverse of the exchange of groups with methane; -0.314; -0.246
- C=CCC1CC=CCC1C=[N+]=[N-] → C=CCC=CC=[N+]=[N-] + 1,3-butadiene (C=CC=C): reverse of the Diels-Alder reaction with 1,3-butadiene; 1.518; 0.875
- CC(Br)CC=CC=[N+]=[N-] → C=CCC=CC=[N+]=[N-] + hydrogen bromide (Br): reverse of the addition of hydrogen bromide to the C=C bond; 0.860; 0.371
- O=C(CO)CC1CC1 + water (O) → O=C(COO)CC1CC1 + hydrogen ([H][H]): reverse of the reduction of the hydroperoxide with hydrogen; 3.359; 3.475
- O=C(COO)CC1CC1Cl + hydrogen chloride (Cl) → O=C(COO)CC1CC1 + chlorine (ClCl): reverse of the chlorination of a saturated carbon; 1.233; 1.195
- OOCC(O)(O)CC1CC1 → O=C(COO)CC1CC1 + water (O): reverse of the hydration of the carbonyl group; 0.341; -0.190
- CN=C(COO)CC1CC1 + water (O) → O=C(COO)CC1CC1 + methylamine (CN): reverse of the imine formation with methylamine; 0.080; 0.012
- C#CC(=O)C(Br)CC=C → C#CC(=O)C=CC=C + hydrogen bromide (Br): reverse of the addition of hydrogen bromide to the C=C bond; 0.332; -0.126
- C#CC(O)C=CC=C → C#CC(=O)C=CC=C + hydrogen ([H][H]): reverse of the hydrogenation of the C=O bond; 0.516; 0.143
- C#CC(=O)C1CC=CCC1C=C → C#CC(=O)C=CC=C + 1,3-butadiene (C=CC=C): reverse of the Diels-Alder reaction with 1,3-butadiene; 1.429; 0.797
- C#CC(C=CC=C)=NO + water (O) → C#CC(=O)C=CC=C + hydroxylamine (NO): reverse of the oxime formation; 0.608; 0.536
- CC(=O)CC(C)N + formic acid (O=CO) → CC(=O)CC(N)C(=O)O + methane (C): reverse of the exchange of groups with methane; -0.392; -0.273
- CC(=O)CCN + acetic acid (CC(=O)O) → CC(=O)CC(N)C(=O)O + methane (C): reverse of the exchange of groups with methane; -0.214; -0.058
- CC(O)(O)CC(N)C(=O)O → CC(=O)CC(N)C(=O)O + water (O): reverse of the hydration of the carbonyl group; 0.322; -0.186
- CC(O)CC(N)C(=O)O → CC(=O)CC(N)C(=O)O + hydrogen ([H][H]): reverse of the hydrogenation of the C=O bond; 0.568; 0.184